Computed positions (Å) and forces (eV/Å, ±0.009), distorted molecules. Atoms in the order of the SMILES, hydrogens last

C#C[C@@H](O)CC(=O)C[S@](C)=O:

Energy above the relaxed shape: 3.686 eV

atom x y z Fx Fy Fz
C1 3.579 1.887 0.128 -1.287 -0.704 -0.227
C2 2.623 1.223 -0.288 5.675 4.382 2.038
C3 1.632 0.537 -0.904 -6.051 1.043 -2.692
O4 1.755 -0.767 -0.827 -0.089 -6.063 4.219
C5 0.183 1.000 -0.264 2.201 -0.837 -1.708
C6 -1.049 0.433 -1.008 -0.081 1.699 3.729
O7 -1.942 1.271 -1.186 0.709 -2.243 -0.917
C8 -1.217 -1.131 -0.914 11.099 4.674 1.842
S9 -1.134 -1.892 0.641 -3.060 -2.165 0.150
C10 -2.404 -0.972 1.416 1.212 4.774 4.915
O11 0.066 -1.719 1.407 2.582 0.986 0.895
H12 4.380 2.501 0.558 -0.896 -0.770 -0.454
H13 1.486 0.595 -2.010 0.691 1.476 0.535
H14 1.569 -1.060 0.175 0.649 0.570 -3.004
H15 0.174 2.063 -0.278 -0.373 0.913 -0.235
H16 0.319 0.718 0.774 -0.669 -0.545 0.217
H17 -2.017 -1.266 -1.291 -10.434 -2.683 -4.745
H18 -0.360 -1.530 -1.495 -0.648 -0.141 0.244
H19 -2.144 0.251 1.644 -0.174 -3.015 -1.394
H20 -3.373 -0.936 1.059 -1.717 -0.449 -1.544
H21 -2.548 -1.146 2.553 0.663 -0.903 -1.863

CC(C)[C@@H](O)[C@@H](O)Cc1ccc(Cl)cc1:

Energy above the relaxed shape: 9.742 eV

atom x y z Fx Fy Fz
C1 -0.867 -0.212 -2.896 19.282 4.326 -0.613
C2 0.130 -1.282 -2.394 3.962 0.163 3.158
C3 0.409 -2.514 -3.300 -4.259 4.728 -2.697
C4 -0.278 -1.626 -0.904 -0.399 -6.458 -5.806
O5 0.678 -2.667 -0.397 -0.261 2.378 -2.643
C6 -0.491 -0.512 -0.078 0.948 -2.242 4.552
O7 -0.912 -1.601 1.228 -0.045 6.245 1.903
C8 0.876 0.235 0.261 -4.739 -1.491 6.606
C9 0.465 1.118 1.641 -3.942 3.322 -16.186
C10 0.747 0.840 2.791 2.118 -2.472 3.526
C11 0.579 1.770 3.687 1.595 -1.753 9.227
C12 -0.098 2.836 3.521 -4.653 6.858 -2.566
Cl13 -0.522 3.889 4.875 0.342 -0.330 -0.397
C14 -0.683 3.311 2.154 3.926 -6.496 1.314
C15 -0.361 2.352 1.142 2.142 -0.703 9.009
H16 -0.359 -0.085 -3.926 -1.256 0.413 1.029
H17 -1.644 -0.509 -3.046 -16.117 -5.688 -2.298
H18 -0.660 0.707 -2.417 -0.648 0.909 0.651
H19 1.299 -0.960 -2.153 -2.715 0.482 -1.068
H20 0.884 -2.083 -4.279 -1.266 -1.016 1.482
H21 1.058 -3.130 -2.891 2.776 -3.011 2.091
H22 -0.626 -2.938 -3.418 1.209 -0.301 -0.630
H23 -1.247 -2.251 -1.251 1.262 1.369 1.809
H24 0.345 -2.914 0.433 -0.765 -0.315 1.737
H25 -1.406 -0.002 -0.345 0.219 0.666 0.410
H26 -0.982 -0.830 2.020 0.156 -3.273 -2.868
H27 0.900 0.840 -0.528 1.612 2.633 -2.974
H28 1.640 -0.435 0.631 0.251 -0.194 -1.124
H29 1.247 0.006 2.998 1.984 -3.280 0.948
H30 0.890 1.401 4.793 -0.723 1.542 -2.409
H31 -1.094 4.227 1.998 -1.274 2.356 -0.157
H32 -0.488 2.597 0.207 -0.723 0.631 -5.013

NC/C=C/C=N\Cc1ccccc1:

Energy above the relaxed shape: 0.941 eV

atom x y z Fx Fy Fz
N1 0.081 -1.336 -3.148 -0.018 0.017 0.003
C2 1.341 -0.627 -3.271 0.018 -0.008 -0.004
C3 2.010 -0.170 -2.007 0.003 0.003 0.008
C4 1.545 -0.367 -0.767 -0.023 -0.036 0.015
C5 2.264 0.142 0.399 0.043 0.051 -0.136
N6 1.956 0.025 1.633 -0.353 -0.395 0.000
C7 0.749 -0.732 1.963 0.095 -2.648 -1.739
C8 -0.524 0.044 1.721 0.004 -0.292 -0.210
C9 -1.677 -0.616 1.301 -0.112 0.035 0.014
C10 -2.865 0.082 1.104 0.056 -0.023 0.016
C11 -2.909 1.454 1.320 -0.009 0.012 0.005
C12 -1.761 2.120 1.735 -0.009 0.028 0.012
C13 -0.575 1.422 1.934 0.043 -0.027 -0.005
H14 -0.604 -0.766 -2.669 0.005 -0.004 -0.002
H15 0.198 -2.178 -2.601 0.002 -0.013 0.007
H16 2.040 -1.263 -3.820 -0.004 0.010 0.006
H17 1.182 0.244 -3.911 0.000 0.009 -0.001
H18 2.945 0.368 -2.133 0.025 0.008 -0.009
H19 0.607 -0.886 -0.619 0.039 0.028 0.008
H20 3.172 0.705 0.180 -0.017 0.014 0.007
H21 0.690 -1.960 1.247 0.133 3.548 2.204
H22 0.814 -0.987 3.021 0.033 -0.321 -0.181
H23 -1.647 -1.685 1.129 0.030 0.013 -0.012
H24 -3.750 -0.445 0.776 -0.009 -0.007 -0.002
H25 -3.829 1.999 1.166 0.011 0.004 -0.005
H26 -1.787 3.188 1.905 0.007 -0.024 -0.003
H27 0.318 1.942 2.249 0.011 0.017 0.005

CC(=O)Nc1ccc([SiH3])cc1:

Energy above the relaxed shape: 2.564 eV

atom x y z Fx Fy Fz
C1 4.148 -0.318 -0.850 -0.490 -0.158 -0.324
C2 2.908 0.120 -0.108 2.452 1.912 3.140
O3 2.960 0.741 0.934 2.020 1.240 1.955
N4 1.708 -0.124 -0.449 0.628 -7.081 -12.216
C5 0.419 -0.099 -0.264 -3.228 1.659 3.194
C6 0.082 0.588 0.902 -1.633 0.240 0.562
C7 -1.259 0.712 1.252 0.173 0.088 0.126
C8 -2.288 0.168 0.478 -0.072 -0.029 -0.053
Si9 -4.070 0.327 0.987 0.005 0.003 -0.014
C10 -1.923 -0.513 -0.689 0.050 0.114 0.181
C11 -0.595 -0.646 -1.056 0.607 -0.173 -0.364
H12 4.404 -1.332 -0.546 -0.031 -0.026 0.002
H13 4.013 -0.305 -1.931 0.007 -0.021 -0.003
H14 4.964 0.341 -0.576 -0.098 0.051 0.079
H15 1.835 -0.782 -1.570 -0.479 2.218 3.776
H16 0.858 1.018 1.512 0.041 -0.027 -0.041
H17 -1.498 1.256 2.156 -0.054 0.020 0.041
H18 -4.246 1.549 1.795 0.001 0.000 -0.001
H19 -4.922 0.397 -0.218 0.001 -0.002 0.008
H20 -4.510 -0.831 1.792 -0.002 -0.006 0.005
H21 -2.684 -0.943 -1.328 0.021 -0.013 -0.030
H22 -0.336 -1.176 -1.965 0.079 -0.008 -0.021